**Proton affinities, computed (gas phase, 298.15 K, ±0.6 kcal/mol)**

**O=CCOC(=O)c1cccc(CO)c1**

ion formed: atom, proton affinity (kcal/mol)
- O=CCOC(=[OH+])c1cccc(CO)c1: O, 205.9
- O=CCOC(=O)c1cccc(C[OH2+])c1: O, 193.2
- O=CC[OH+]C(=O)c1cccc(CO)c1: O, 190.0

**O=CCOC(=O)c1cccc(Cl)c1**

- O=CCOC(=[OH+])c1cccc(Cl)c1: O, 200.2
- O=CC[OH+]C(=O)c1cccc(Cl)c1: O, 183.3

**O=Cc1cccc(C(=O)OCCl)c1**

- O=C(OCCl)c1cccc(C=[OH+])c1: O, 196.0
- O=Cc1cccc(C(=[OH+])OCCl)c1: O, 193.5

**O=Cc1cccc(C(=O)OCS)c1**

- O=Cc1cccc(C(=[OH+])OCS)c1: O, 197.4
- O=C(OCS)c1cccc(C=[OH+])c1: O, 196.9
- O=Cc1cccc(C(=O)OC[SH2+])c1: S, 180.8
- O=Cc1cccc(C(=O)[OH+]CS)c1: O, 177.1